Bond lengths and angles, computed (gas phase, atoms numbered as in the SMILES, hydrogens last):

Nc1nc(C#CCl)c(/C=N\O)c(S)c1Cl

bond: length (Å)
- N1-C2: 1.364
- C2:N3: 1.330
- N3:C4: 1.338
- C4-C5: 1.434
- C5#C6: 1.207
- C6-Cl7: 1.633
- C4:C8: 1.397
- C8-C9: 1.476
- C9=N10: 1.280
- N10-O11: 1.396
- C8:C12: 1.408
- C12-S13: 1.748
- C12:C14: 1.388
- C14-Cl15: 1.726
- C14:C2: 1.405
- N1-H16: 1.004
- N1-H17: 1.003
- C9-H18: 1.083
- O11-H19: 0.960
- S13-H20: 1.336

angle: value (degrees)
- N1-C2-N3: 116.9
- N1-C2-C14: 121.3
- N3-C2-C14: 121.8
- C2-N3-C4: 117.9
- N3-C4-C5: 116.3
- N3-C4-C8: 124.7
- C5-C4-C8: 119.0
- C4-C5-C6: 178.2
- C5-C6-Cl7: 179.4
- C4-C8-C9: 118.6
- C4-C8-C12: 117.4
- C9-C8-C12: 124.0
- C8-C9-N10: 127.3
- C9-N10-O11: 111.7

Nc1nc(C(=O)N[C@@H]2CC[C@@H]3CC[C@@H]3C2)cs1

bond: length (Å)
- N1-C2: 1.377
- C2:N3: 1.297
- N3:C4: 1.383
- C4-C5: 1.488
- C5=O6: 1.223
- C5-N7: 1.348
- N7-C8: 1.450
- C8-C9: 1.521
- C9-C10: 1.525
- C10-C11: 1.518
- C11-C12: 1.546
- C12-C13: 1.547
- C13-C14: 1.547
- C14-C15: 1.527
- C4:C16: 1.356
- C16:S17: 1.720
- S17:C2: 1.739
- C15-C8: 1.525
- C14-C11: 1.552
- N1-H18: 1.007
- N1-H19: 1.005
- N7-H20: 1.007
- C8-H21: 1.094
- C9-H22: 1.091
- C9-H23: 1.095
- C10-H24: 1.094
- C10-H25: 1.092
- C11-H26: 1.092
- C12-H27: 1.088
- C12-H28: 1.090
- C13-H29: 1.089
- C13-H30: 1.089
- C14-H31: 1.090
- C15-H32: 1.090
- C15-H33: 1.095
- C16-H34: 1.075

angle: value (degrees)
- N1-C2-N3: 123.8
- N1-C2-S17: 121.1
- N3-C2-S17: 115.0
- C2-N3-C4: 110.0
- N3-C4-C5: 120.7
- N3-C4-C16: 116.2
- C5-C4-C16: 123.1
- C4-C5-O6: 121.8
- C4-C5-N7: 114.0
- O6-C5-N7: 124.2
- C5-N7-C8: 122.0
- N7-C8-C9: 109.6
- N7-C8-C15: 111.4
- C9-C8-C15: 109.9